## Calculated reaction energies (isolated molecules, 298.15 K, machine-learned potential, ±3 kJ/mol)

reaction: type | heat of reaction (kJ/mol) | ΔG (kJ/mol)
CC(C)CC=Cc1cc(CO)ccc1Cl + Cl → CC(C)CC=Cc1cccc(CO)c1 + ClCl: reverse of the chlorination of the aromatic ring | 121.9 | 118.4
CC(C)CC=Cc1cccc(CO)c1[N+](=O)[O-] + O → CC(C)CC=Cc1cccc(CO)c1 + O[N+](=O)[O-]: reverse of the nitration of the aromatic ring with nitric acid | 110.6 | 98.5
CC(CCCO)C(N)=O → CC(CCC=O)C(N)=O + [H][H]: reverse of the hydrogenation of the C=O bond | 73.7 | 36.3
CC(CCC=NO)C(N)=O + O → CC(CCC=O)C(N)=O + NO: reverse of the oxime formation | 47.8 | 47.6
C=C + CC1CC(=O)N(Cl)C1 → C=CC1CC(=O)N(Cl)C1 + C: reverse of the exchange of groups with methane | -19.6 | -16.4
CC(Br)C1CC(=O)N(Cl)C1 → C=CC1CC(=O)N(Cl)C1 + Br: reverse of the addition of hydrogen bromide to the C=C bond | 81.7 | 35.9
CC + O=COC(CO)C[N+](=O)[O-] → CC(=O)OC(CO)C[N+](=O)[O-] + C: reverse of the exchange of groups with methane | -45.6 | -43.8
CC(=O)OC(CN)CO + 2 O → CC(=O)OC(CO)C[N+](=O)[O-] + 3 [H][H]: reverse of the reduction of the nitro group with hydrogen | 442.3 | 428.2
N#CC(Cl)C(O)C(O)C(=O)O + Cl → N#CCC(O)C(O)C(=O)O + ClCl: reverse of the chlorination of a saturated carbon | 92.6 | 90.7
COC(=O)C(O)C(O)CC#N + O → N#CCC(O)C(O)C(=O)O + CO: reverse of the esterification with methanol | 22.2 | 14.5
CCC(C(=O)O)c1ccc([N+](=O)[O-])cc1 + O=C=O → O=C(O)CCC(C(=O)O)c1ccc([N+](=O)[O-])cc1: reverse of the loss of carbon dioxide | 29.2 | 76.3
O=C(O)CCC(C(=O)O)c1ccc([N+](=O)[O-])cc1[N+](=O)[O-] + O → O=C(O)CCC(C(=O)O)c1ccc([N+](=O)[O-])cc1 + O[N+](=O)[O-]: reverse of the nitration of the aromatic ring with nitric acid | 105.5 | 95.1
Cc1cccs1 + O=C=CC[SiH3] → O=C=C(C[SiH3])c1cccs1 + C: reverse of the exchange of groups with methane | -19.0 | -7.8
O=C=C(C[SiH3])c1ccc(Cl)s1 + Cl → O=C=C(C[SiH3])c1cccs1 + ClCl: reverse of the chlorination of the aromatic ring | 105.6 | 103.8